Bond lengths and angles (computed, gas phase, atoms numbered as in the SMILES, hydrogens last):

**C[P@@](C[C@H](N)C(=O)S(C)(=O)=O)c1cnns1**

bond     length (Å)
C1-P2    1.834
P2-C3    1.857
C3-C4    1.536
C4-N5    1.445
C4-C6    1.527
C6=O7    1.200
C6-S8    1.838
S8-C9    1.760
S8=O10   1.436
S8=O11   1.436
P2-C12   1.820
C12:C13  1.377
C13:N14  1.362
N14:N15  1.291
N15:S16  1.677
S16:C12  1.695

angle      value (degrees)
C1-P2-C3   97.8
C1-P2-C12  100.3
C3-P2-C12  99.8
P2-C3-C4   114.4
C3-C4-N5   110.1
C3-C4-C6   110.9
N5-C4-C6   112.8
C4-C6-O7   125.5
C4-C6-S8   115.3
O7-C6-S8   119.2
C6-S8-C9   103.4
C6-S8-O10  108.5
C6-S8-O11  104.7
C9-S8-O10  109.4

**C[P@@](C[C@@H](N)N[C@@]12CC[C@@H]1CCNC2)c1cnc[nH]1**

bond     length (Å)
C1-P2    1.835
P2-C3    1.855
C3-C4    1.524
C4-N5    1.466
C4-N6    1.457
N6-C7    1.460
C7-C8    1.559
C8-C9    1.546
C9-C10   1.547
C10-C11  1.516
C11-C12  1.535
C12-N13  1.466
N13-C14  1.454
P2-C15   1.806
C15:C16  1.377
C16:N17  1.375
N17:C18  1.314
C18:N19  1.356
C10-C7   1.552
N19:C15  1.376
C14-C7   1.525

angle       value (degrees)
C1-P2-C3    99.1
C1-P2-C15   98.1
C3-P2-C15   102.7
P2-C3-C4    113.2
C3-C4-N5    108.7
C3-C4-N6    110.0
N5-C4-N6    110.6
C4-N6-C7    117.1
N6-C7-C8    120.0
N6-C7-C10   112.6
N6-C7-C14   110.1
C8-C7-C10   88.6
C8-C7-C14   113.6
C10-C7-C14  110.0

**C[P@@](C[C@@H](N)N[C@@]12CC[C@H]1CCNC2)c1cnc[nH]1**

bond     length (Å)
C1-P2    1.834
P2-C3    1.860
C3-C4    1.525
C4-N5    1.469
C4-N6    1.464
N6-C7    1.465
C7-C8    1.546
C8-C9    1.561
C9-C10   1.541
C10-C11  1.509
C11-C12  1.538
C12-N13  1.471
N13-C14  1.472
P2-C15   1.805
C15:C16  1.377
C16:N17  1.375
N17:C18  1.315
C18:N19  1.354
C10-C7   1.535
N19:C15  1.378
C14-C7   1.521

angle       value (degrees)
C1-P2-C3    98.8
C1-P2-C15   98.8
C3-P2-C15   100.6
P2-C3-C4    114.5
C3-C4-N5    110.0
C3-C4-N6    111.2
N5-C4-N6    112.8
C4-N6-C7    113.8
N6-C7-C8    108.2
N6-C7-C10   110.7
N6-C7-C14   111.4
C8-C7-C10   86.3
C8-C7-C14   128.5
C10-C7-C14  108.4